# Computed geometry and vibrations of O=P(O)(O)/C=C/CO, C3H7O4P (gas phase, Å, at the energy minimum)

Vibrational wavenumbers, cm⁻¹: 65, 94, 124, 175, 216, 228, 246, 294, 345, 358, 432, 457, 491, 619, 762, 843, 885, 929, 945, 981, 1031, 1038, 1045, 1130, 1213, 1232, 1315, 1325, 1389, 1417, 1492, 1691, 3014, 3083, 3159, 3184, 3838, 3840, 3847
Zero-point energy: 292 kJ/mol
Entropy at 298.15 K (vibrations below 60 cm^-1 counted as 60): 404.7 J/(mol K)
Rotational constants (GHz): 3.596, 0.860, 0.820

15
O=P(O)(O)/C=C/CO C3H7O4P
O -1.097 1.429 -1.846
P 0.193 1.343 -1.166
O 0.673 2.612 -0.348
O 1.416 1.132 -2.170
C 0.327 0.079 0.061
C -0.713 -0.724 0.294
C -0.719 -1.830 1.300
O 0.463 -1.931 2.063
H 0.625 3.424 -0.861
H 1.105 0.750 -2.996
H 1.263 -0.049 0.590
H -1.628 -0.577 -0.270
H -0.830 -2.783 0.782
H -1.599 -1.718 1.942
H 0.523 -1.157 2.626